Vibrations (computed, isolated molecules, harmonic)

C=CN(C)C[Si](C)(C)C, C7H17NSi

Harmonic vibrations (cm^-1): 39, 54, 103, 145, 151, 157, 169, 181, 185, 210, 216, 229, 244, 300, 379, 424, 556, 604, 667, 676, 681, 687, 707, 711, 776, 787, 814, 822, 864, 878, 885, 990, 1028, 1120, 1149, 1161, 1272, 1284, 1288, 1295, 1302, 1342, 1385, 1444, 1456, 1457, 1459, 1463, 1468, 1471, 1477, 1490, 1501, 1526, 1680, 2980, 3000, 3025, 3026, 3028, 3052, 3078, 3107, 3108, 3109, 3110, 3112, 3119, 3125, 3165, 3178, 3267
Zero-point energy: 594.5 kJ/mol
Entropy at 298.15 K (vibrations below 60 cm^-1 counted as 60): 476.7 J/(mol K)
Rotational constants (GHz): 1.805, 0.934, 0.777

C=C[C@@H](O/C=C\F)Oc1ccccc1, C11H11FO2

Harmonic vibrations (cm^-1): 18, 40, 56, 84, 108, 133, 180, 211, 237, 273, 339, 419, 450, 490, 520, 533, 584, 620, 629, 687, 703, 738, 767, 812, 839, 862, 864, 910, 946, 968, 981, 999, 1013, 1015, 1026, 1036, 1051, 1101, 1104, 1128, 1170, 1178, 1198, 1265, 1284, 1317, 1324, 1360, 1390, 1396, 1424, 1452, 1493, 1533, 1639, 1652, 1698, 1752, 3064, 3161, 3182, 3186, 3193, 3204, 3213, 3217, 3224, 3255, 3258
Zero-point energy: 515.3 kJ/mol
Entropy at 298.15 K (vibrations below 60 cm^-1 counted as 60): 478.7 J/(mol K)
Rotational constants (GHz): 0.979, 0.432, 0.332

c1ccc2c(c1)ncc1ccnnc12, C11H7N3

Harmonic vibrations (cm^-1): 97, 114, 228, 231, 241, 397, 423, 424, 458, 504, 508, 550, 560, 626, 643, 733, 749, 754, 786, 832, 851, 852, 901, 920, 946, 989, 992, 1011, 1030, 1046, 1085, 1096, 1139, 1175, 1178, 1228, 1254, 1282, 1327, 1344, 1404, 1419, 1445, 1490, 1511, 1542, 1603, 1628, 1644, 1659, 3142, 3189, 3189, 3201, 3212, 3213, 3219
Zero-point energy: 414.0 kJ/mol
Entropy at 298.15 K (vibrations below 60 cm^-1 counted as 60): 394.7 J/(mol K)
Rotational constants (GHz): 1.647, 0.582, 0.430